# Computed tautomeric equilibria (isolated molecules, 298.15 K, ±0.5 kcal/mol)

tautomer A: tautomer B, ΔH (A to B) (kcal/mol), ΔG (A to B) (kcal/mol), B at equilibrium (%)
FC(F)(F)c1coc(=S)[nH]1: FC(F)(F)c1coc(S)n1, -0.6, -0.9, 82